Conformers, calculated (isolated molecules, atoms numbered as in the SMILES, hydrogens last, ±0.1 kcal/mol)

COc1ccc([C@H]2CC[C@@H](C3CC3)C2=O)cc1:

conformer: shape, energy above the lowest (kcal/mol)
1: C1-O2-C3-C4 -1°; C5-C6-C7-C8 1°; C9-C10-C11-C12 83°, 0.00
2: C1-O2-C3-C4 180°; C5-C6-C7-C8 0°; C9-C10-C11-C12 155°, 0.01
3: C1-O2-C3-C4 180°; C5-C6-C7-C8 180°; C9-C10-C11-C12 163°, 0.16
4: C1-O2-C3-C4 179°; C5-C6-C7-C8 -1°; C9-C10-C11-C12 43°, 0.27
5: C1-O2-C3-C4 -1°; C5-C6-C7-C8 -81°; C9-C10-C11-C12 -93°, 0.49

CN(c1ccccc1)[C@H]1CNC[C@H](S(=O)(=O)C2CCNCC2)C1:

1: C1-N2-C3-C4 -81°; C1-N2-C9-C10 60°; C12-C13-S14-O15 66°; C13-S14-C17-C18 -56°; N2 on C9 axial; S14 on C13 equatorial; S14 on C17 equatorial, 0.00
2: C1-N2-C3-C4 -85°; C1-N2-C9-C10 -175°; C12-C13-S14-O15 -53°; C13-S14-C17-C18 -178°; N2 on C9 axial; S14 on C13 equatorial; S14 on C17 equatorial, 1.99
3: C1-N2-C3-C4 -82°; C1-N2-C9-C10 -176°; C12-C13-S14-O15 -55°; C13-S14-C17-C18 45°; N2 on C9 axial; S14 on C13 equatorial; S14 on C17 equatorial, 4.05
4: C1-N2-C3-C4 -152°; C1-N2-C9-C10 -62°; C12-C13-S14-O15 169°; C13-S14-C17-C18 61°, 6.40
5: C1-N2-C3-C4 -174°; C1-N2-C9-C10 -50°; C12-C13-S14-O15 -57°; C13-S14-C17-C18 -61°, 7.97

OCc1cc(CCl)n[nH]1:

1: H10-O1-C2-C3 -63°; O1-C2-C3-C4 140°; C4-C5-C6-Cl7 -66°, 0.00
2: H10-O1-C2-C3 -65°; O1-C2-C3-C4 141°; C4-C5-C6-Cl7 64°, 0.09
3: H10-O1-C2-C3 -167°; O1-C2-C3-C4 -161°; C4-C5-C6-Cl7 -67°, 0.49
4: H10-O1-C2-C3 50°; O1-C2-C3-C4 38°; C4-C5-C6-Cl7 -66°, 1.73

16
OCc1cc(CCl)n[nH]1 conformer 1, 0.00 kcal/mol
O -1.1001 2.7893 -1.0189
C -0.9313 2.1296 0.2270
C -0.4716 0.7206 0.0557
C 0.4420 -0.0502 0.7375
C 0.4064 -1.3055 0.0917
C 1.1817 -2.5328 0.3920
Cl 2.9342 -2.2969 0.0783
N -0.4566 -1.3093 -0.9195
N -0.9836 -0.0748 -0.9123
H -0.2431 2.8382 -1.4483
H -0.2309 2.6573 0.8765
H -1.9111 2.1585 0.7007
H 1.0561 0.2496 1.5681
H 0.8479 -3.3448 -0.2442
H 1.1037 -2.8199 1.4357
H -1.6437 0.1911 -1.6202

16
OCc1cc(CCl)n[nH]1 conformer 2, 0.09 kcal/mol
O -0.9232 1.5286 2.6385
C -0.1533 0.3866 2.2922
C -0.1716 0.1253 0.8232
C 0.7949 -0.2956 -0.0615
C 0.1319 -0.3770 -1.3056
C 0.6779 -0.7551 -2.6315
Cl 1.2604 -2.4525 -2.6475
N -1.1459 -0.0258 -1.2017
N -1.3059 0.2667 0.0991
H -0.5089 2.2979 2.2413
H 0.8811 0.4748 2.6284
H -0.6093 -0.4413 2.8325
H 1.8227 -0.5270 0.1558
H 1.5336 -0.1462 -2.9063
H -0.0957 -0.6708 -3.3865
H -2.1885 0.6116 0.4296

16
OCc1cc(CCl)n[nH]1 conformer 3, 0.49 kcal/mol
O 1.0992 -0.2580 2.8557
C -0.1829 -0.2178 2.2432
C 0.0298 -0.0725 0.7758
C -0.7874 0.3523 -0.2465
C -0.0050 0.1997 -1.4111
C -0.3615 0.5070 -2.8166
Cl -1.6538 -0.5843 -3.4228
N 1.2050 -0.2752 -1.1306
N 1.1950 -0.4393 0.2020
H 0.9942 -0.5487 3.7621
H -0.7742 0.6228 2.6113
H -0.7331 -1.1397 2.4480
H -1.7994 0.7085 -0.1725
H -0.7502 1.5142 -2.9270
H 0.5023 0.3678 -3.4571
H 2.0221 -0.7369 0.6863

16
OCc1cc(CCl)n[nH]1 conformer 4, 1.73 kcal/mol
O 2.6820 -1.2803 -0.5296
C 1.6276 -0.9597 -1.4139
C 0.4512 -0.3722 -0.7049
C 0.3659 0.4927 0.3625
C -1.0182 0.6685 0.5731
C -1.7082 1.4945 1.5933
Cl -1.4190 0.8647 3.2490
N -1.7404 -0.0316 -0.2966
N -0.8260 -0.6559 -1.0570
H 2.3186 -1.7978 0.1926
H 1.3044 -1.8363 -1.9858
H 2.0455 -0.2441 -2.1199
H 1.1830 0.9220 0.9137
H -1.3505 2.5191 1.5976
H -2.7788 1.4736 1.4231
H -1.1371 -1.2574 -1.7974

O=[N+]([O-])c1ccc(-c2cc(C(F)F)on2)cc1:

1: O1-N2-C4-C5 179°; C6-C7-C8-C9 -14°; C9-C10-C11-F12 12°, 0.00
2: O1-N2-C4-C5 -180°; C6-C7-C8-C9 -7°; C9-C10-C11-F12 -121°, 1.10

CCNN(CNc1ccc(NO)cc1CO)[C@H]1CNO[C@H]1C:

1: C1-C2-N3-N4 -175°; C2-N3-N4-C5 87°; N3-N4-C5-N6 59°; N4-C5-N6-C7 -173°; C5-N6-C7-C8 11°; hydrogen bond N6-H···O16 2.09 Å, 0.00
2: C1-C2-N3-N4 -175°; C2-N3-N4-C5 87°; N3-N4-C5-N6 59°; N4-C5-N6-C7 -172°; C5-N6-C7-C8 10°; hydrogen bond N6-H···O16 2.09 Å, 0.04
3: C1-C2-N3-N4 60°; C2-N3-N4-C5 -95°; N3-N4-C5-N6 148°; N4-C5-N6-C7 -179°; C5-N6-C7-C8 -9°; hydrogen bond N6-H···O16 2.17 Å, 3.29
4: C1-C2-N3-N4 -179°; C2-N3-N4-C5 -99°; N3-N4-C5-N6 -50°; N4-C5-N6-C7 165°; C5-N6-C7-C8 22°; hydrogen bond N3-H···O20 2.24 Å, 3.74
5: C1-C2-N3-N4 174°; C2-N3-N4-C5 -108°; N3-N4-C5-N6 52°; N4-C5-N6-C7 82°; C5-N6-C7-C8 -24°, 4.58

N[C@]1(C(=O)O)C[C@](Cl)(S(=O)(=O)c2cnn[nH]2)[C@H](Cl)[C@@H]1CCO:

1: H23-N1-C2-C3 -73°; N1-C2-C3-O4 157°; C2-C3-O5-H25 8°; C6-C7-S9-O10 -37°; C7-S9-C12-C13 -85°; hydrogen bond N1-H···O22 2.12 Å; hydrogen bond O5-H···N1 1.91 Å, 0.00
2: H23-N1-C2-C3 46°; N1-C2-C3-O4 -30°; C2-C3-O5-H25 177°; C6-C7-S9-O10 -170°; C7-S9-C12-C13 -84°; hydrogen bond O22-H···N1 2.11 Å, 2.85
3: H23-N1-C2-C3 46°; N1-C2-C3-O4 -30°; C2-C3-O5-H25 177°; C6-C7-S9-O10 77°; C7-S9-C12-C13 -85°; hydrogen bond O22-H···N1 2.12 Å, 3.04
4: H23-N1-C2-C3 179°; N1-C2-C3-O4 128°; C2-C3-O5-H25 180°; C6-C7-S9-O10 77°; C7-S9-C12-C13 -86°; hydrogen bond O22-H···O4 2.04 Å, 3.13
5: H23-N1-C2-C3 63°; N1-C2-C3-O4 22°; C2-C3-O5-H25 -177°; C6-C7-S9-O10 -36°; C7-S9-C12-C13 -85°; hydrogen bond N1-H···O22 2.14 Å; hydrogen bond O22-H···O4 1.90 Å, 5.80